# Bond dissociation enthalpies (computed, gas phase, 298.15 K, some bonds left out, ±0.5 kcal/mol)

## CC(C)(C)c1cc(C(F)(F)F)ccn1

bond  radicals formed                       bond dissociation enthalpy (kcal/mol)
C-C   [CH3] + C[C](C)c1cc(C(F)(F)F)ccn1     75.8
C-C   C[C](C)C + FC(F)(F)c1c[c]ncc1         97.2
C-H   [CH2]C(C)(C)c1cc(C(F)(F)F)ccn1 + [H]  102.4
C-H   CC(C)(C)c1cc(C(F)(F)F)c[c]n1 + [H]    107.2
C-C   CC(C)(C)c1c[c]ccn1 + F[C](F)F         108.5
C-H   CC(C)(C)c1[c]c(C(F)(F)F)ccn1 + [H]    113.2
C-H   CC(C)(C)c1cc(C(F)(F)F)[c]cn1 + [H]    115.1
C-F   CC(C)(C)c1cc([C](F)F)ccn1 + [F]       118.4

## COC(=O)C(=O)CC=O

bond  radicals formed             bond dissociation enthalpy (kcal/mol)
C-C   [CH2]C(=O)C(=O)OC + [CH]=O  74.7
C-C   COC(=O)[C]=O + [CH2]C=O     76.5
C-C   CO[C]=O + O=[C]CC=O         80.7
C-H   COC(=O)C(=O)C[C]=O + [H]    89.8
C-H   COC(=O)C(=O)[CH]C=O + [H]   89.9
C-O   C[O] + O=[C]C(=O)CC=O       96.2
C-H   [CH2]OC(=O)C(=O)CC=O + [H]  99.8

## COCC1CN1S

bond  radicals formed      bond dissociation enthalpy (kcal/mol)
N-S   COCC1C[N]1 + [SH]    58.5
S-H   COCC1CN1[S] + [H]    76.7
C-O   C[O] + [CH2]C1CN1S   83.4
C-O   [CH3] + [O]CC1CN1S   84.3
C-C   [CH2]OC + SN1[CH]C1  92.0
C-H   CO[CH]C1CN1S + [H]   93.2
C-H   [CH2]OCC1CN1S + [H]  96.9
C-H   COC[C]1CN1S + [H]    102.7
C-H   COCC1[CH]N1S + [H]   103.7

## COC(=O)CNC(=O)OCS

bond  radicals formed              bond dissociation enthalpy (kcal/mol)
C-S   [CH2]OC(=O)NCC(=O)OC + [SH]  74.8
C-O   COC(=O)CNC([O])=O + [CH2]S   84.0
C-H   COC(=O)[CH]NC(=O)OCS + [H]   84.5
C-C   CO[C]=O + [CH2]NC(=O)OCS     87.4
S-H   COC(=O)CNC(=O)OC[S] + [H]    87.9
C-O   [CH3] + [O]C(=O)CNC(=O)OCS   89.8
C-N   [CH2]C(=O)OC + [NH]C(=O)OCS  93.0
C-H   COC(=O)CNC(=O)O[CH]S + [H]   97.3
C-O   COC(=O)CN[C]=O + [O]CS       99.4
C-H   [CH2]OC(=O)CNC(=O)OCS + [H]  100.1
C-O   C[O] + O=[C]CNC(=O)OCS       101.5
C-N   COC(=O)C[NH] + O=[C]OCS      102.9
N-H   COC(=O)C[N]C(=O)OCS + [H]    110.0